Computed isomers (gas phase, 298.15 K)

C14H19NO (±3 kJ/mol)

isomer,relative enthalpy (kJ/mol)
NC(=O)[C@H]1CC[C@H](Cc2ccccc2)CC1,0.0
CC(C)(C)C[C@@H](CO)c1ccc(C#N)cc1,106.5
CO/C(CC1CC1)=N/CCc1ccccc1,229.8
C=C[C@@H](Cc1ccccc1)OC/C=C/CN,264.5
C=C[C@@H](OC/C=C/C(C)C)c1ccncc1,266.6

C8H15NO (±1.9 kJ/mol)

isomer,relative enthalpy (kJ/mol)
NC(=O)C1CCCCCC1,0.0
CC[C@@H]1NC(=O)[C@H]1C(C)C,55.2
CC/C(CCC(C)=O)=N\C,96.4
CN(C)[C@@H]1CCCCC1=O,98.2
C=CCC[C@@H](N)CC(C)=O,114.3
C1C[C@@H]2CCO[C@@H]2CCN1,117.7
CN1CCO[C@@H](C2CC2)C1,209.0
C=C(C)CN(C)/C=C/OC,264.2

C13H20N2O3S (±1.2 kJ/mol)

isomer,relative enthalpy (kJ/mol)
C=C[C@@]1(C)[C@@H](NC(=O)NC2CC2)SCC[C@H]1C(=O)O,0.0
C=C[C@@]1(C)[C@H](NC(=O)NC2CC2)SCC[C@@H]1C(=O)O,4.8
C=C[C@]1(C)[C@@H](C(=O)O)CCS[C@@H]1NC(=O)NC1CC1,6.6
C=C[C@@]1(C)[C@@H](C(=O)O)CCS[C@@H]1NC(=O)NC1CC1,6.8

C14H15ClO2 (±3 kJ/mol)

isomer,relative enthalpy (kJ/mol)
CC(=O)O[C@@H]1CCC=C[C@H]1c1ccc(Cl)cc1,0.0
CC(=O)C[C@@H]1CC[C@@H](c2ccc(Cl)cc2)C1=O,0.6
O=C(/C=C(\O)C1CCC1)Cc1ccc(Cl)cc1,89.7
O=C(Cc1ccc(Cl)cc1)C(=O)CC1CCC1,113.5
CC#CC[C@@H](C)OC(=O)Cc1ccc(Cl)cc1,119.9
C#CCC[C@@H](C)OC(=O)Cc1ccc(Cl)cc1,135.8

C6H7NO2 (±1.7 kJ/mol)

isomer,relative enthalpy (kJ/mol)
C=C[C@@H](C#N)OC(C)=O,0.0
C=CCOC(=O)CC#N,4.9
C=C/C=C(\N)C(=O)C=O,60.3
CC(=O)On1cccc1,95.1
CC#C[C@@H](CC=O)N=O,332.2

C5H5FO3 (±0.8 kJ/mol)

isomer,relative enthalpy (kJ/mol)
O=C(O)CC(=O)/C=C/F,0.0
O=C(O)CC(=O)/C=C\F,2.6

C7H10O2 (±0.8 kJ/mol)

isomer,relative enthalpy (kJ/mol)
CC(=O)/C=C/[C@@H]1C[C@@H]1O,0.0
CC(=O)/C=C/[C@@H]1C[C@H]1O,3.3
CC(=O)/C=C\[C@@H]1C[C@H]1O,6.6
CC(=O)/C=C\[C@@H]1C[C@@H]1O,8.9

C11H14N2O3 (±1.1 kJ/mol)

isomer,relative enthalpy (kJ/mol)
COc1ccc(C/C(=N/O)NC(C)=O)cc1,0.0
COc1ccc(C/C(=N\O)NC(C)=O)cc1,16.1